Conformers (computed, gas phase, atoms numbered as in the SMILES, hydrogens last, ±0.004 eV):

**O=C(/C=C/c1ccc([N+](=O)[O-])cc1)C[C@@H]1CO1**

{"conformer": "1", "shape": "O1-C2-C3-C4 -176°; C3-C4-C5-C6 9°; C7-C8-N9-O10 178°; O1-C2-C14-C15 102°; C2-C14-C15-C16 161°", "relative_energy_ev": 0.000}
{"conformer": "2", "shape": "O1-C2-C3-C4 0°; C3-C4-C5-C6 177°; C7-C8-N9-O10 -1°; O1-C2-C14-C15 121°; C2-C14-C15-C16 150°", "relative_energy_ev": 0.005}
{"conformer": "3", "shape": "O1-C2-C3-C4 3°; C3-C4-C5-C6 -170°; C7-C8-N9-O10 -178°; O1-C2-C14-C15 2°; C2-C14-C15-C16 -94°", "relative_energy_ev": 0.040}
{"conformer": "4", "shape": "O1-C2-C3-C4 -5°; C3-C4-C5-C6 168°; C7-C8-N9-O10 0°; O1-C2-C14-C15 -101°; C2-C14-C15-C16 28°", "relative_energy_ev": 0.040}
{"conformer": "5", "shape": "O1-C2-C3-C4 -2°; C3-C4-C5-C6 -172°; C7-C8-N9-O10 -178°; O1-C2-C14-C15 -94°; C2-C14-C15-C16 31°", "relative_energy_ev": 0.047}

**COC[C@@H]1C=C1C=O**

{"conformer": "1", "shape": "C1-O2-C3-C4 -177°; O2-C3-C4-C5 -82°; C5-C6-C7-O8 179°", "relative_energy_ev": 0.000}
{"conformer": "2", "shape": "C1-O2-C3-C4 -72°; O2-C3-C4-C5 160°; C5-C6-C7-O8 173°", "relative_energy_ev": 0.007}
{"conformer": "3", "shape": "C1-O2-C3-C4 177°; O2-C3-C4-C5 28°; C5-C6-C7-O8 -174°", "relative_energy_ev": 0.007}
{"conformer": "4", "shape": "C1-O2-C3-C4 92°; O2-C3-C4-C5 33°; C5-C6-C7-O8 -172°", "relative_energy_ev": 0.036}
{"conformer": "5", "shape": "C1-O2-C3-C4 179°; O2-C3-C4-C5 137°; C5-C6-C7-O8 1°", "relative_energy_ev": 0.052}